**Calculated reaction energies (isolated molecules, 298.15 K, machine-learned potential, ±3 kJ/mol)**

| reaction | reaction enthalpy (kJ/mol) | ΔG (kJ/mol) |
| --- | --- | --- |
| CC(=O)c1cccc(C(C)C)c1O + O[N+](=O)[O-] (nitric acid) -> CC(=O)c1c([N+](=O)[O-])ccc(C(C)C)c1O + O (water) | -94.9 | -88.0 |
| CC(=O)c1cccc(C(C)C)c1O + O[N+](=O)[O-] (nitric acid) -> CC(=O)c1ccc([N+](=O)[O-])c(C(C)C)c1O + O (water) | -103.6 | -98.9 |
| CC(=O)c1cccc(C(N)=O)c1[N+](=O)[O-] + O[N+](=O)[O-] (nitric acid) -> CC(=O)c1cc([N+](=O)[O-])cc(C(N)=O)c1[N+](=O)[O-] + O (water) | -111.9 | -105.9 |
| CC(=O)c1cccc(C(N)=O)c1[N+](=O)[O-] + ClCl (chlorine) -> NC(=O)c1cccc(C(=O)CCl)c1[N+](=O)[O-] + Cl (hydrogen chloride) | -100.5 | -98.3 |
| CC(=O)c1cccc(C)c1C + O[N+](=O)[O-] (nitric acid) -> CC(=O)c1cc([N+](=O)[O-])cc(C)c1C + O (water) | -129.2 | -123.6 |
| CC(=O)c1cccc(C)c1C + O[N+](=O)[O-] (nitric acid) -> CC(=O)c1ccc([N+](=O)[O-])c(C)c1C + O (water) | -111.4 | -105.9 |
| CC(=O)c1cccc(C)c1S + ClCl (chlorine) -> CC(=O)c1cc(Cl)cc(C)c1S + Cl (hydrogen chloride) | -120.9 | -118.9 |
| CC(=O)c1cccc(C)c1S + O[N+](=O)[O-] (nitric acid) -> CC(=O)c1ccc([N+](=O)[O-])c(C)c1S + O (water) | -106.3 | -101.1 |
| CC(=O)c1cccc(C2CC2)c1N + CO (methanol) -> COC(C)(O)c1cccc(C2CC2)c1N | -18.7 | 37.8 |
| CC(=O)c1cccc(C2CC2)c1N + [H][H] (hydrogen) -> CC(O)c1cccc(C2CC2)c1N | -39.8 | -2.4 |
| CC(=O)c1cccc(C=O)c1Cl + NO (hydroxylamine) -> CC(=O)c1cccc(C=NO)c1Cl + O (water) | -57.0 | -51.3 |
| CC(=O)c1cccc(C=O)c1Cl + CN (methylamine) -> CN=C(C)c1cccc(C=O)c1Cl + O (water) | -14.7 | -9.7 |
| CC(=O)c1cccc(Cl)c1C(C)C + ClCl (chlorine) -> CC(=O)c1c(Cl)ccc(Cl)c1C(C)C + Cl (hydrogen chloride) | -116.8 | -115.8 |
| CC(=O)c1cccc(Cl)c1C(C)C + [H][H] (hydrogen) -> CC(C)c1c(Cl)cccc1C(C)O | -56.4 | -18.4 |
| CC(C)(C)c1c(C=O)cccc1C(F)(F)F + O (water) -> CC(C)(C)c1c(C(O)O)cccc1C(F)(F)F | -8.7 | 39.6 |
| CC(C)(C)c1c(C=O)cccc1C(F)(F)F + OO (hydrogen peroxide) -> CC(C)(C)c1c(C(=O)O)cccc1C(F)(F)F + O (water) | -361.3 | -354.8 |